# Conformers, computed (isolated molecules, atoms numbered as in the SMILES, hydrogens last, ±0.4 kJ/mol)

## C=C[C@H]1CC[C@H]1[C@@H](C=O)c1c(Br)ncc2nc(Cl)ccc12

conformer,shape,relative energy (kJ/mol)
1,C1-C2-C3-C4 -2°; C5-C6-C7-C8 177°; C6-C7-C8-O9 10°; C6-C7-C10-C11 112°,0.00
2,C1-C2-C3-C4 -2°; C5-C6-C7-C8 178°; C6-C7-C8-O9 -26°; C6-C7-C10-C11 -78°,5.30
3,C1-C2-C3-C4 5°; C5-C6-C7-C8 -171°; C6-C7-C8-O9 -22°; C6-C7-C10-C11 -73°,8.83
4,C1-C2-C3-C4 -4°; C5-C6-C7-C8 176°; C6-C7-C8-O9 134°; C6-C7-C10-C11 109°,11.71
5,C1-C2-C3-C4 134°; C5-C6-C7-C8 -80°; C6-C7-C8-O9 -3°; C6-C7-C10-C11 110°,13.78

## C=C[C@H]1CC[C@@H]1[C@@H](C=O)c1c(Br)ncc2nc(Cl)ccc12

conformer,shape,relative energy (kJ/mol)
1,C1-C2-C3-C4 134°; C5-C6-C7-C8 73°; C6-C7-C8-O9 1°; C6-C7-C10-C11 107°,0.00
2,C1-C2-C3-C4 135°; C5-C6-C7-C8 69°; C6-C7-C8-O9 132°; C6-C7-C10-C11 107°,6.10
3,C1-C2-C3-C4 129°; C5-C6-C7-C8 67°; C6-C7-C8-O9 -179°; C6-C7-C10-C11 -73°,12.80
4,C1-C2-C3-C4 133°; C5-C6-C7-C8 -48°; C6-C7-C8-O9 -9°; C6-C7-C10-C11 96°,13.25

## C=Cc1cc2ccc(Cl)cc2o1

conformer,shape,relative energy (kJ/mol)
1,C1-C2-C3-C4 180°,0.00
2,C1-C2-C3-C4 0°,6.98

## C1C[C@H]2CNN[C@]2(NC[C@@H]2CCNCO2)CCN1

conformer,shape,relative energy (kJ/mol)
1,N6-C7-N8-C9 -64°; C7-N8-C9-C10 169°; N8-C9-C10-C11 62°; C9 on C10 equatorial,0.00
2,N6-C7-N8-C9 66°; C7-N8-C9-C10 -177°; N8-C9-C10-C11 61°; C9 on C10 equatorial,6.54
3,N6-C7-N8-C9 -61°; C7-N8-C9-C10 -173°; N8-C9-C10-C11 -170°; C9 on C10 equatorial,10.64
4,N6-C7-N8-C9 45°; C7-N8-C9-C10 -170°; N8-C9-C10-C11 -178°; C9 on C10 equatorial,19.27
5,N6-C7-N8-C9 -62°; C7-N8-C9-C10 156°; N8-C9-C10-C11 -68°; C9 on C10 equatorial,29.91

## C1C[C@H]2CNN[C@@]2(NC[C@H]2CCNCO2)CCN1

conformer,shape,relative energy (kJ/mol)
1,N6-C7-N8-C9 -61°; C7-N8-C9-C10 175°; N8-C9-C10-C11 177°; C9 on C10 equatorial,0.00
2,N6-C7-N8-C9 -75°; C7-N8-C9-C10 179°; N8-C9-C10-C11 -62°; C9 on C10 equatorial,4.97
3,N6-C7-N8-C9 67°; C7-N8-C9-C10 -164°; N8-C9-C10-C11 70°; C9 on C10 equatorial,12.87
4,N6-C7-N8-C9 65°; C7-N8-C9-C10 -173°; N8-C9-C10-C11 172°; C9 on C10 equatorial,17.77
5,N6-C7-N8-C9 66°; C7-N8-C9-C10 -170°; N8-C9-C10-C11 -60°; C9 on C10 equatorial,22.49

## C1C[C@H]2CNN[C@@]2(NC[C@@H]2CCNCO2)CCN1

conformer,shape,relative energy (kJ/mol)
1,N6-C7-N8-C9 69°; C7-N8-C9-C10 -171°; N8-C9-C10-C11 61°; C9 on C10 equatorial,0.00
2,N6-C7-N8-C9 -56°; C7-N8-C9-C10 -174°; N8-C9-C10-C11 61°; C9 on C10 equatorial,2.09
3,N6-C7-N8-C9 66°; C7-N8-C9-C10 -171°; N8-C9-C10-C11 62°; hydrogen bond N6-H···N18 2.23 Å,7.31
4,N6-C7-N8-C9 -29°; C7-N8-C9-C10 -78°; N8-C9-C10-C11 -157°; C9 on C10 equatorial; hydrogen bond N6-H···O15 2.29 Å,16.36
5,N6-C7-N8-C9 -169°; C7-N8-C9-C10 -130°; N8-C9-C10-C11 71°; C9 on C10 equatorial,16.76